Relaxed molecules, computed positions (Å). Atoms in no particular order

atom x y z
H1 -2.125 -0.136 -0.308
C2 0.478 -1.827 1.265
H3 -1.101 -2.399 -0.083
C4 -1.113 -0.268 0.066
H5 1.234 -1.768 0.480
C6 -0.911 -1.635 0.673
O7 1.781 0.592 -2.129
H8 -1.654 -1.754 1.465
O9 1.402 1.082 0.264
O10 0.746 -0.890 2.291
S11 0.908 0.946 -1.072
H12 -0.689 2.633 -0.734
H13 0.809 3.225 -1.495
H14 -0.377 2.311 -2.470
O15 -0.245 -0.121 -1.095
H16 -0.883 0.512 0.791
H17 0.542 -2.819 1.709
H18 1.132 -0.115 1.872
C19 0.067 2.432 -1.488

SMILES: CS(=O)(=O)OCCCO

atom x y z
H1 -1.133 0.464 -2.012
H2 1.250 0.207 -1.761
C3 -0.309 -0.035 1.316
O4 -0.471 -1.062 2.181
C5 0.619 0.632 -0.983
H6 1.174 1.448 -0.523
C7 0.746 -1.677 -0.078
O8 1.090 -2.763 -0.265
O9 -0.700 1.084 1.546
H10 -0.929 -0.699 2.948
C11 0.373 -0.418 0.090
N12 -0.573 1.191 -1.588
H13 -1.138 1.629 -0.872

SMILES: NCC(=C=O)C(=O)O

atom x y z
H1 0.913 0.293 -2.225
H2 1.705 2.096 2.445
H3 -0.876 -1.013 -0.331
H4 -3.347 0.305 0.741
H5 1.746 -3.397 -0.877
H6 1.610 -2.161 0.392
H7 -3.333 -0.581 -0.824
S8 -1.709 1.173 -0.754
C9 -0.669 -0.038 0.113
H10 2.993 -2.138 -0.716
H11 0.616 0.717 2.594
C12 -3.272 0.393 -0.340
C13 0.784 0.308 -0.088
H14 -0.970 -0.017 1.160
H15 -4.053 1.048 -0.717
C16 0.941 1.521 1.929
H17 2.456 0.053 -1.369
O18 -1.644 2.431 0.025
O19 1.184 -1.583 -1.563
N20 1.519 0.979 0.703
C21 1.925 -2.354 -0.637
H22 0.089 2.166 1.715
C23 1.392 -0.196 -1.376

SMILES: C/N=C(/COC)C[S@@](C)=O

atom x y z
H1 -2.194 -5.345 -1.750
H2 -0.029 -1.384 -1.834
C3 -0.732 -3.966 -1.347
B4 1.102 4.240 1.352
C5 -0.530 -2.830 -0.400
O6 0.901 3.973 2.681
C7 0.364 0.752 -0.240
H8 -0.700 -3.045 0.650
C9 0.905 3.095 0.328
C10 0.553 1.845 0.687
H11 -0.013 -4.756 -1.123
H12 0.522 0.960 -1.293
N13 -2.069 -4.534 -1.160
H14 0.396 1.623 1.738
C15 -0.183 -1.591 -0.779
H16 1.585 6.148 1.537
H17 1.037 4.716 3.269
H18 1.056 3.299 -0.728
H19 -2.770 -3.857 -1.430
H20 -0.532 -3.623 -2.368
C21 0.009 -0.492 0.141
H22 -0.145 -0.694 1.196
O23 1.471 5.468 0.872

SMILES: NC/C=C/C=C/C=C/B(O)O

atom x y z
C1 -0.665 1.023 -0.065
H2 1.131 -3.273 -0.308
C3 1.586 0.409 0.732
H4 -2.273 -0.209 -0.668
H5 -0.370 2.049 0.137
H6 -3.824 1.702 -0.060
H7 1.722 1.443 1.020
C8 0.234 -1.322 -0.232
C9 0.382 0.019 0.142
C10 1.247 -2.241 -0.015
H11 -0.677 -1.655 -0.709
H12 -2.502 2.851 -0.355
Cl13 3.700 -2.968 0.849
Cl14 -3.437 2.005 -2.344
C15 2.432 -1.822 0.582
H16 3.539 -0.190 1.416
C17 -1.923 0.794 -0.457
C18 2.612 -0.500 0.958
C19 -2.916 1.885 -0.627

SMILES: ClC/C=C/c1ccc(Cl)cc1

atom x y z
H1 -1.492 1.935 1.183
C2 -2.354 -1.695 0.470
N3 4.103 2.306 -1.356
O4 4.726 1.414 -1.915
C5 -2.028 0.628 -0.398
C6 0.276 1.370 0.174
H7 -1.460 -1.950 2.478
H8 2.892 -0.053 -1.474
C9 -2.590 -0.574 -0.502
C10 2.290 0.689 -0.973
C11 -1.717 -2.855 -0.275
O12 4.511 3.450 -1.209
H13 -3.325 -2.069 0.815
H14 -2.222 1.379 -1.155
H15 0.208 3.420 0.804
C16 -1.101 1.025 0.716
O17 -0.363 -2.690 -0.689
C18 2.049 2.976 -0.193
H19 0.638 -0.614 -0.571
H20 -2.349 -3.282 -1.049
C21 1.034 0.388 -0.469
C22 0.791 2.656 0.306
C23 -1.564 -1.247 1.661
C24 -0.664 -3.707 0.275
H25 2.465 3.966 -0.100
C26 2.775 1.981 -0.825
H27 -0.281 -3.511 1.267
H28 -0.558 -4.721 -0.087
C29 -1.008 -0.041 1.770
H30 -0.448 0.212 2.663
H31 -3.236 -0.789 -1.346

SMILES: O=[N+]([O-])c1ccc([C@H]2C=C[C@@H]([C@@H]3CO3)C=C2)cc1

atom x y z
C1 1.489 1.605 0.795
H2 -4.924 -3.769 1.605
H3 -4.647 -2.628 -0.577
H4 -1.079 0.267 -0.678
H5 -5.114 -1.491 0.650
F6 4.630 2.942 -2.470
H7 3.732 0.651 -2.200
C8 3.105 0.915 -1.361
C9 2.121 0.037 -0.926
C10 4.365 3.066 -1.164
H11 -3.715 -2.722 2.343
C12 -3.124 -1.281 -0.014
H13 2.606 3.433 0.851
C14 -4.294 -2.142 0.337
C15 -0.835 -0.462 0.101
H16 -1.648 -2.078 1.289
C17 1.302 0.383 0.148
H18 1.981 -0.916 -1.413
N19 0.330 -0.522 0.617
F20 5.519 2.834 -0.517
C21 2.471 2.480 0.358
H22 -3.241 -3.876 1.099
C23 -1.900 -1.356 0.523
F24 4.052 4.348 -0.941
H25 -3.298 -0.529 -0.779
H26 0.860 1.858 1.637
C27 3.278 2.137 -0.722
C28 -4.026 -3.187 1.408

SMILES: CC/C=C/C=N/c1ccc(C(F)(F)F)cc1

atom x y z
C1 0.120 0.708 0.081
H2 0.024 1.799 0.118
H3 -1.671 1.896 -1.892
S4 -1.779 0.574 -2.081
O5 2.611 0.259 -0.069
H6 0.599 0.371 -2.507
H7 3.345 0.104 -0.668
O8 1.472 0.287 -2.108
H9 -2.385 -1.596 -0.110
H10 -1.213 -1.492 2.255
H11 1.098 -0.016 1.918
C12 0.101 0.106 1.504
C13 -1.548 -0.973 0.169
C14 -0.657 -1.225 1.356
H15 -0.468 0.762 2.163
C16 -1.120 0.088 -0.524
H17 0.028 -2.053 1.146
B18 1.439 0.397 -0.752

SMILES: OB(O)[C@@H]1CCC=C1S